Weakest bonds (calculated, isolated molecules, 298.15 K, ±0.5 kcal/mol):

| molecule | weakest bond | bond dissociation enthalpy (kcal/mol) |
| --- | --- | --- |
| COOCC(C)O | O-O | 38.6 |
| CC(=O)CCOO | O-O | 45.5 |
| CC(=O)OC(C)O[N+](=O)[O-] | N-O | 38.5 |
| CN(C)Cc1cccc(N[N+](=O)[O-])c1 | N-N | 34.9 |
| CC(CC(N)=O)N[N+](=O)[O-] | N-N | 51.6 |
| CN(C)CC=CCC(=O)OO | O-O | 45.8 |
| COOCC(=O)OC | O-O | 40.6 |